Enthalpies of isomers (computed, gas phase, 298.15 K):

C7H11F3O2 (±0.01 eV)

isomer: enthalpy above the lowest of these (eV)
CC(C)[C@H](O)/C=C/OC(F)(F)F: 0.011
CC(C)[C@H](O)/C=C\OC(F)(F)F: 0.000

C9H13NO2S (±0.02 eV)

COC/C(=N\Cc1cccs1)OC: 1.231
CO/C(Cc1ccco1)=N/CSC: 1.102
CN(C)CC(=O)SCc1ccco1: 0.793
CN(C)COC(=O)Cc1cccs1: 0.041
CS(=O)(=O)CCCc1ccncc1: 0.000